**Bonds broken and formed (computed, gas phase, 298.15 K, bond dissociation enthalpies in kJ/mol, from a machine-learned potential, ±2 kJ/mol)**

N#CC1C=CCC1 + OO -> N#CC1C=CCC1O + O
Broken: C-H in N#CC1C=CCC1 411.4, O-O in OO 209.5
Formed: C-O in N#CC1C=CCC1O 394.4, H-O in O 496.4
ΔH = 620.9 - 890.8 = -269.9 kJ/mol

N#Cc1ccc(C2CCC=C2c2ccco2)cc1 + N -> N#CN + C1=C(c2ccco2)C(c2ccccc2)CC1
Broken: C-C in N#Cc1ccc(C2CCC=C2c2ccco2)cc1 562.2, N-H in N 448.6
Formed: C-N in N#CN 489.3, C-H in C1=C(c2ccco2)C(c2ccccc2)CC1 471.4
ΔH = 1010.8 - 960.7 = 50.1 kJ/mol

NCC1=CCCC1 + O -> NCO + C1=CCCC1
Broken: C-C in NCC1=CCCC1 409.3, O-H in O 496.4
Formed: C-O in NCO 386.6, C-H in C1=CCCC1 476.2
ΔH = 905.7 - 862.8 = 42.9 kJ/mol